Vibrations (computed, isolated molecules, harmonic):

C=CC/C=C/C=C\C#N, C8H9N

Vibrational wavenumbers, cm⁻¹: 35, 64, 99, 123, 163, 222, 290, 360, 384, 423, 483, 557, 656, 709, 756, 852, 901, 933, 941, 956, 972, 1017, 1020, 1074, 1117, 1160, 1224, 1254, 1295, 1321, 1333, 1340, 1431, 1457, 1481, 1630, 1688, 1700, 2270, 3033, 3082, 3143, 3144, 3157, 3159, 3176, 3216, 3238
Zero-point energy: 91.5 kcal/mol
Entropy at 298.15 K (vibrations below 60 cm^-1 counted as 60): 409.3 J/(mol K)
Rotational constants (GHz): 4.935, 0.556, 0.520

C=CC/C=C\C=C/C#N, C8H9N

Vibrational wavenumbers, cm⁻¹: 19, 44, 105, 129, 197, 237, 282, 361, 384, 515, 535, 583, 621, 715, 754, 813, 896, 922, 943, 957, 980, 1010, 1018, 1026, 1091, 1132, 1219, 1246, 1290, 1327, 1345, 1388, 1451, 1470, 1491, 1622, 1690, 1691, 2270, 3034, 3072, 3148, 3157, 3160, 3176, 3194, 3216, 3242
Zero-point energy: 91.7 kcal/mol
Entropy at 298.15 K (vibrations below 60 cm^-1 counted as 60): 404.7 J/(mol K)
Rotational constants (GHz): 4.304, 0.652, 0.648